**Isomers, calculated (gas phase, 298.15 K)**

C17H19F3N2O2 (±1.4 kJ/mol):

isomer	relative enthalpy (kJ/mol)
O=C(C#Cc1cncnc1)[C@@H]1CCCCCC[C@H]1OCC(F)(F)F	0.0
O=C(C#Cc1cncnc1)[C@@H]1CCCCCC[C@@H]1OCC(F)(F)F	10.2

C4H7ClOSi (±0.7 kJ/mol):

isomer	relative enthalpy (kJ/mol)
O=C[C@@H]([SiH3])/C=C\Cl	0.0
O=C[C@@H]([SiH3])/C=C/Cl	9.4

C10H20O2Si (±1 kJ/mol):

isomer	relative enthalpy (kJ/mol)
C=C[C@@H](OC/C=C/CO)[Si](C)(C)C	0.0
C=C[C@@H](OC/C=C\CO)[Si](C)(C)C	3.9

C17H24N2O (±1.3 kJ/mol):

isomer	relative enthalpy (kJ/mol)
CCc1ccc(/N=C/[C@@H]2CC[C@H]3OCNC[C@@H]3C2)cc1	0.0
CCc1ccc(/N=C/[C@@H]2CC[C@@H]3OCNC[C@H]3C2)cc1	15.0
CCc1ccc(/N=C/[C@@H]2CC[C@H]3OCNC[C@H]3C2)cc1	17.1
CCc1ccc(/N=C/[C@@H]2CC[C@@H]3OCNC[C@@H]3C2)cc1	37.9

C10H13FSi (±2 kJ/mol):

isomer	relative enthalpy (kJ/mol)
C=C(C)C[SiH2]c1ccc(F)cc1	0.0
C=CCC[SiH2]c1ccc(F)cc1	20.6

C12H13NO3S2 (±3 kJ/mol):

isomer	relative enthalpy (kJ/mol)
O=C(O)[C@@H]1CS[C@@]2(Oc3cccnc3)SCC[C@@H]12	0.0
O=S(=O)(Nc1ccsc1)c1ccc(CCO)cc1	73.8